Calculated conformers (isolated molecules, atoms numbered as in the SMILES, hydrogens last, ±0.1 kcal/mol)

CCOc1cnoc1C[C@H]1CNC[C@H]2C[C@@H](C)CCC[C@@H]21:

conformer: shape | energy above the lowest (kcal/mol)
1: C1-C2-O3-C4 -71°; C2-O3-C4-C5 -21°; O7-C8-C9-C10 -88°; C8-C9-C10-C11 -71°; C9 on C10 equatorial; C15 on C14 equatorial; C20 on C21 equatorial | 0.00
2: C1-C2-O3-C4 -72°; C2-O3-C4-C5 95°; O7-C8-C9-C10 63°; C8-C9-C10-C11 -81°; C9 on C10 equatorial; C15 on C14 equatorial; C20 on C21 equatorial | 0.23
3: C1-C2-O3-C4 173°; C2-O3-C4-C5 12°; O7-C8-C9-C10 -63°; C8-C9-C10-C11 145°; C9 on C10 equatorial; C15 on C14 equatorial; C20 on C21 equatorial | 0.29
4: C1-C2-O3-C4 -72°; C2-O3-C4-C5 -16°; O7-C8-C9-C10 -103°; C8-C9-C10-C11 59°; C9 on C10 equatorial; C15 on C14 equatorial; C20 on C21 equatorial | 1.33
5: C1-C2-O3-C4 74°; C2-O3-C4-C5 12°; O7-C8-C9-C10 -103°; C8-C9-C10-C11 59°; C9 on C10 equatorial; C15 on C14 equatorial; C20 on C21 equatorial | 1.34

CC(C)(C)/C(O)=C/C(=O)CC(N)=O:

1: C1-C2-C5-O6 58°; C2-C5-O6-H23 179°; C5-C7-C8-O9 0°; C7-C8-C10-C11 -122°; C8-C10-C11-N12 -49°; hydrogen bond O6-H···O9 1.63 Å; hydrogen bond N12-H···O9 2.07 Å | 0.00
2: C1-C2-C5-O6 -61°; C2-C5-O6-H23 179°; C5-C7-C8-O9 -1°; C7-C8-C10-C11 -116°; C8-C10-C11-N12 -52°; hydrogen bond O6-H···O9 1.62 Å; hydrogen bond N12-H···O9 2.10 Å | 0.02

CC(C)(C)/C(O)=C\C(=O)CC(N)=O:

1: C1-C2-C5-O6 -122°; C2-C5-O6-H23 -179°; C5-C7-C8-O9 4°; C7-C8-C10-C11 -122°; C8-C10-C11-N12 -50°; hydrogen bond N12-H···O9 2.05 Å | 0.00
2: C1-C2-C5-O6 117°; C2-C5-O6-H23 -179°; C5-C7-C8-O9 2°; C7-C8-C10-C11 -118°; C8-C10-C11-N12 -51°; hydrogen bond N12-H···O9 2.08 Å | 0.01
3: C1-C2-C5-O6 -119°; C2-C5-O6-H23 -180°; C5-C7-C8-O9 -2°; C7-C8-C10-C11 -115°; C8-C10-C11-N12 -53°; hydrogen bond N12-H···O9 2.10 Å | 0.06
4: C1-C2-C5-O6 -120°; C2-C5-O6-H23 0°; C5-C7-C8-O9 2°; C7-C8-C10-C11 -127°; C8-C10-C11-N12 -48°; hydrogen bond N12-H···O9 2.03 Å | 0.73

O[C@@H](C1CCC1)[C@H](O)C[SiH3]:

1: H11-O1-C2-C3 63°; O1-C2-C3-C4 -70°; O1-C2-C7-O8 60°; C2-C7-O8-H21 -49°; C2-C7-C9-Si10 167°; hydrogen bond O8-H···O1 2.24 Å | 0.00
2: H11-O1-C2-C3 53°; O1-C2-C3-C4 -177°; O1-C2-C7-O8 58°; C2-C7-O8-H21 -49°; C2-C7-C9-Si10 57°; hydrogen bond O8-H···O1 2.22 Å | 0.48
3: H11-O1-C2-C3 175°; O1-C2-C3-C4 -64°; O1-C2-C7-O8 63°; C2-C7-O8-H21 -171°; C2-C7-C9-Si10 60° | 0.89
4: H11-O1-C2-C3 -91°; O1-C2-C3-C4 57°; O1-C2-C7-O8 -52°; C2-C7-O8-H21 -72°; C2-C7-C9-Si10 180°; hydrogen bond O1-H···O8 2.15 Å | 1.14
5: H11-O1-C2-C3 48°; O1-C2-C3-C4 -170°; O1-C2-C7-O8 57°; C2-C7-O8-H21 -49°; C2-C7-C9-Si10 57°; hydrogen bond O8-H···O1 2.20 Å | 1.40

C#Cc1cc(CC)cc(C(N)=O)c1:

1: C4-C5-C6-C7 -89°; C8-C9-C10-N11 160°; C9-C10-N11-H22 -21° | 0.00
2: C4-C5-C6-C7 -90°; C8-C9-C10-N11 -22°; C9-C10-N11-H22 -22° | 0.52
3: C4-C5-C6-C7 -31°; C8-C9-C10-N11 -22°; C9-C10-N11-H22 -22° | 1.33
4: C4-C5-C6-C7 163°; C8-C9-C10-N11 -22°; C9-C10-N11-H22 -171° | 1.33

C/N=C(/CBr)CC(C)=O:

1: N2-C3-C4-Br5 -117°; N2-C3-C6-C7 -90°; C3-C6-C7-C8 167° | 0.00
2: N2-C3-C4-Br5 119°; N2-C3-C6-C7 -56°; C3-C6-C7-C8 -50° | 0.37
3: N2-C3-C4-Br5 -116°; N2-C3-C6-C7 -71°; C3-C6-C7-C8 -58° | 0.65
4: N2-C3-C4-Br5 -107°; N2-C3-C6-C7 -105°; C3-C6-C7-C8 89° | 0.99
5: N2-C3-C4-Br5 94°; N2-C3-C6-C7 -117°; C3-C6-C7-C8 70° | 2.13